## Bonds broken and formed, computed (gas phase, 298.15 K, bond dissociation enthalpies in kcal/mol, ±0.5 kcal/mol)

NC(=O)C(Cl)CO + chloromethane (CCl) → ethanol (CCO) + NC(=O)C(Cl)Cl: ΔH 8.1 kcal/mol
  broken: C-C in NC(=O)C(Cl)CO 82.6, C-Cl in chloromethane (CCl) 83.6
  formed: C-C in ethanol (CCO) 87.0, C-Cl in NC(=O)C(Cl)Cl 71.1

O=C(O)N(F)c1ccco1 + chloromethane (CCl) → methane (C) + O=C(O)N(F)c1cc(Cl)co1: ΔH -0.6 kcal/mol
  broken: H-C in O=C(O)N(F)c1ccco1 120.4, C-Cl in chloromethane (CCl) 83.6
  formed: H-C in methane (C) 104.7, C-Cl in O=C(O)N(F)c1cc(Cl)co1 99.9

COCCC=S + hydrogen peroxide (OO) → water (O) + COCCC(O)=S: ΔH -81.4 kcal/mol
  broken: H-C in COCCC=S 91.9, O-O in hydrogen peroxide (OO) 50.1
  formed: H-O in water (O) 118.6, C-O in COCCC(O)=S 104.8